Computed isomers (gas phase, 298.15 K):

**C13H19N3O3 (±0.3 kcal/mol)**

isomer	enthalpy above the lowest of these (kcal/mol)
O=[N+]([O-])[C@H]1C[C@H]2CN[C@@H]2CC[C@H]1[C@H](O)c1ccc[nH]1	5.3
O=[N+]([O-])[C@H]1C[C@H]2CN[C@@H]2CC[C@@H]1[C@H](O)c1ccc[nH]1	2.6
O=[N+]([O-])[C@H]1C[C@H]2CN[C@H]2CC[C@@H]1[C@H](O)c1ccc[nH]1	0.6
O=[N+]([O-])[C@H]1C[C@H]2CN[C@H]2CC[C@@H]1[C@@H](O)c1ccc[nH]1	0.0

**C7H10O3S (±0.2 kcal/mol)**

isomer	enthalpy above the lowest of these (kcal/mol)
CS[C@H](O)/C=C\C(=O)[C@@H]1CO1	1.1
CS[C@H](O)/C=C\C(=O)[C@H]1CO1	1.0
CS[C@H](O)/C=C/C(=O)[C@@H]1CO1	0.7
CS[C@H](O)/C=C/C(=O)[C@H]1CO1	0.0

**C10H19O2P (±0.6 kcal/mol)**

isomer	enthalpy above the lowest of these (kcal/mol)
CP(C)C(=O)/C=C/[C@H](O)C(C)(C)C	30.3
C=C[C@H](OC(=O)CC(C)C)P(C)C	21.7
CP(C)COC(=O)/C=C/C(C)(C)C	19.0
C=C(C)CC(=O)O[C@H](C)CP(C)C	17.8
CP(C)CC(=O)C(=O)CC(C)(C)C	16.4
CP(C)C(=O)CCC(=O)C(C)(C)C	14.6
CP(C)[C@H]1C(=O)OC[C@@H]1C(C)(C)C	3.7
CC(=O)O[C@@H]1CC[C@@H](P(C)C)CC1	0.0

**C14H27BrN2O3 (±0.3 kcal/mol)**

isomer	enthalpy above the lowest of these (kcal/mol)
CC[C@H](O)CCOC(=O)[C@@]1(Br)CNCCC[C@@H]1N(C)C	1.8
CC[C@H](O)CCOC(=O)[C@@]1(Br)CNCCC[C@H]1N(C)C	1.2
CC[C@H](O)CCOC(=O)[C@]1(Br)CNCCC[C@H]1N(C)C	0.0
CC[C@H](O)CCOC(=O)[C@]1(Br)CNCCC[C@@H]1N(C)C	0.0

**C15H20F3N3O (±0.3 kcal/mol)**

isomer	enthalpy above the lowest of these (kcal/mol)
CN(C)[C@H]1CC[C@@](C)(/N=N/c2ccccc2)[C@H]1OC(F)(F)F	1.9
CN(C)[C@H]1CC[C@](C)(/N=N/c2ccccc2)[C@@H]1OC(F)(F)F	1.0
CN(C)[C@H]1CC[C@](C)(/N=N/c2ccccc2)[C@H]1OC(F)(F)F	0.0

**C11H9FN2O2S (±0.7 kcal/mol)**

isomer	enthalpy above the lowest of these (kcal/mol)
O=S(=O)(Nc1ccccc1)c1ccncc1F	6.5
COc1cc(F)c(C#N)c2nc(CCO)sc12	0.0

**C4H3F5O2 (±0.2 kcal/mol)**

isomer	enthalpy above the lowest of these (kcal/mol)
FC(F)[C@H]1O[C@H]1OC(F)(F)F	0.0
FC(F)[C@H]1O[C@@H]1OC(F)(F)F	0.0

**C6H14O3 (±0.4 kcal/mol)**

isomer	enthalpy above the lowest of these (kcal/mol)
CCOCOCCOC	19.6
CCCOCOCCO	6.7
CCOCOCCCO	6.1
COCCC(CO)CO	4.5
CC(C)COCOCO	0.0